# Computed reaction enthalpies from bond strengths (gas phase, 298.15 K, bond dissociation enthalpies in kcal/mol, ±0.5 kcal/mol)

NC(=O)C1CCCC(Cl)N1 + hydrogen ([H][H]) → NC(=O)C1CCCCN1 + hydrogen chloride (Cl); broken C-Cl in NC(=O)C1CCCC(Cl)N1 83.0, H-H in hydrogen ([H][H]) 104.1; formed C-H in NC(=O)C1CCCCN1 92.9, Cl-H in hydrogen chloride (Cl) 103.0; ΔH 187.1 - 195.9 = -8.8 kcal/mol

NC(=O)C1CCCC(S)N1 + hydrogen fluoride (F) → NF + O=CC1CCCC(S)N1; broken N-C in NC(=O)C1CCCC(S)N1 100.4, F-H in hydrogen fluoride (F) 136.3; formed N-F in NF 69.7, C-H in O=CC1CCCC(S)N1 89.9; ΔH 236.7 - 159.6 = 77.1 kcal/mol

NC1CCCC(C=O)N1 + water (O) → hydroxylamine (NO) + O=CC1CCCCN1; broken N-C in NC1CCCC(C=O)N1 84.0, O-H in water (O) 118.6; formed N-O in hydroxylamine (NO) 63.6, C-H in O=CC1CCCCN1 92.5; ΔH 202.6 - 156.1 = 46.5 kcal/mol